Computed positions (nm), a molecule relaxed and distorted. Atoms in the order of the SMILES, hydrogens last

CC/C(C)=C\Cl:

Relaxed:
atom,x (nm),y (nm),z (nm)
C1,0.0931,0.0042,-0.1583
C2,-0.0420,0.0290,-0.0913
C3,-0.0336,0.0121,0.0575
C4,-0.0498,-0.1269,0.1114
C5,-0.0088,0.1126,0.1415
Cl6,0.0143,0.2764,0.0904
H7,0.1663,0.0771,-0.1239
H8,0.0848,0.0124,-0.2666
H9,0.1311,-0.0953,-0.1351
H10,-0.1158,-0.0412,-0.1304
H11,-0.0765,0.1294,-0.1155
H12,0.0215,-0.1947,0.0641
H13,-0.0345,-0.1309,0.2190
H14,-0.1497,-0.1646,0.0890
H15,-0.0002,0.1001,0.2484

546.7 kJ/mol higher:
atom,x (nm),y (nm),z (nm)
C1,0.0875,0.0062,-0.1429
C2,-0.0553,0.0278,-0.0791
C3,-0.0366,-0.0002,0.0541
C4,-0.0289,-0.1194,0.1059
C5,-0.0105,0.1059,0.1528
Cl6,0.0055,0.2754,0.0988
H7,0.1515,0.0709,-0.1542
H8,0.0976,-0.0065,-0.2585
H9,0.1199,-0.0913,-0.1566
H10,-0.1312,-0.0518,-0.1295
H11,-0.0965,0.1420,-0.1262
H12,0.0370,-0.1967,0.0603
H13,-0.0331,-0.1418,0.2252
H14,-0.1327,-0.1702,0.0727
H15,0.0040,0.0943,0.2442